Torsional energies of C[S@@](=O)c1ccccn1, computed (isolated molecules, the rest relaxed at each angle, atoms numbered as in the SMILES, hydrogens last, ±0.004 eV)

C1-S2-C4-C5 angle (degrees): energy (eV)
- 0: 0.317
- 60: 0.300
- 120: 0.203
- 180: 0.179
- 240: 0.000
- 300: 0.188